Geometry, computed (isolated molecules, Å, at the energy minimum)

COc1ccc(C(=O)O)c(C(F)F)c1F, C9H7F3O3:

Rotational constants (GHz): 0.975, 0.441, 0.326

22
COc1ccc(C(=O)O)c(C(F)F)c1F
H 3.410 0.462 1.984
H 3.380 2.166 2.492
C 1.008 0.720 0.853
C 1.613 -0.143 -0.049
C -1.257 -1.672 -1.901
F -0.959 1.581 1.776
H -2.715 -1.710 -3.054
C -1.191 0.025 0.031
O -2.334 -1.077 -2.432
F -3.266 0.915 -0.682
H 2.687 -0.224 -0.096
C -0.557 -0.829 -0.891
C 0.826 -0.912 -0.902
F -3.249 -1.111 0.157
H 1.293 -1.590 -1.601
O 1.640 1.516 1.734
H 3.457 1.761 0.762
C -0.392 0.771 0.875
H -2.914 0.523 1.224
C -2.679 0.119 0.244
C 3.058 1.463 1.732
O -0.859 -2.752 -2.256

COc1ccc([C@H](Br)CNC(=O)c2ccccn2)cc1, C15H15BrN2O2:

Rotational constants (GHz): 0.287, 0.188, 0.124

35
COc1ccc([C@H](Br)CNC(=O)c2ccccn2)cc1
H 2.088 2.232 -2.815
H -1.746 -2.334 3.176
H 1.309 -3.906 -0.291
C 1.258 2.065 -2.144
C 0.373 2.367 1.535
C -1.024 1.344 -1.832
C 1.415 1.480 2.216
C 0.268 2.144 0.061
Br 0.844 4.228 1.950
N 0.778 -2.368 0.963
C 1.354 2.354 -0.797
H -1.417 -0.137 -4.137
C 0.113 -0.564 2.443
H -1.956 0.956 -2.212
H -0.591 2.216 2.011
C -0.391 -4.459 0.910
H 2.412 1.737 1.865
C 0.612 -3.598 0.477
C 0.065 1.556 -2.669
H -0.477 -5.446 0.481
C -0.070 -1.959 1.912
H 1.652 -0.379 1.172
C -0.909 1.642 -0.473
O 0.071 1.305 -4.003
H -2.055 -4.664 2.257
C -1.265 -4.021 1.897
H 1.371 1.642 3.291
O -0.653 -0.084 3.267
C -1.104 -2.742 2.411
H -1.946 1.539 -4.426
C -1.134 0.825 -4.568
N 1.176 0.086 1.929
H 2.276 2.766 -0.406
H -0.939 0.703 -5.628
H -1.757 1.471 0.177